Conformers, calculated (isolated molecules, atoms numbered as in the SMILES, hydrogens last, machine-learned potential, ±0.1 kcal/mol)

**C=CN(C)CC#N**

| conformer | shape | energy above the lowest (kcal/mol) |
| --- | --- | --- |
| 1 | C1-C2-N3-C4 -9°; C2-N3-C5-C6 75° | 0.00 |
| 2 | C1-C2-N3-C4 -145°; C2-N3-C5-C6 -71° | 0.11 |

15
C=CN(C)CC#N conformer 1, 0.00 kcal/mol
C 0.748 0.601 -1.950
C 0.085 0.946 -0.841
N 0.251 0.397 0.430
C 1.093 -0.778 0.523
C -0.954 0.326 1.222
C -1.864 -0.763 0.799
N -2.529 -1.638 0.438
H 0.576 1.156 -2.857
H 1.461 -0.208 -1.979
H -0.635 1.754 -0.868
H 1.174 -1.073 1.567
H 2.087 -0.537 0.153
H 0.695 -1.620 -0.055
H -0.696 0.164 2.267
H -1.491 1.271 1.152

15
C=CN(C)CC#N conformer 2, 0.11 kcal/mol
C 1.371 -1.310 -0.887
C 0.087 -0.939 -0.890
N -0.444 0.274 -0.455
C -1.751 0.198 0.177
C 0.466 1.186 0.184
C 0.897 0.747 1.531
N 1.190 0.394 2.593
H 1.644 -2.254 -1.329
H 2.162 -0.712 -0.461
H -0.667 -1.600 -1.299
H -2.397 -0.435 -0.427
H -2.188 1.193 0.223
H -1.702 -0.215 1.190
H 1.349 1.318 -0.439
H -0.020 2.155 0.289

**CP(C)[C@@](N)(O)Cc1ccc(N)cc1**

| conformer | shape | energy above the lowest (kcal/mol) |
| --- | --- | --- |
| 1 | C1-P2-C4-N5 66°; P2-C4-N5-H21 55°; P2-C4-O6-H23 -57°; P2-C4-C7-C8 172°; C4-C7-C8-C9 -101° | 0.00 |
| 2 | C1-P2-C4-N5 -45°; P2-C4-N5-H21 -174°; P2-C4-O6-H23 47°; P2-C4-C7-C8 178°; C4-C7-C8-C9 81° | 0.82 |
| 3 | C1-P2-C4-N5 -171°; P2-C4-N5-H21 -55°; P2-C4-O6-H23 -73°; P2-C4-C7-C8 63°; C4-C7-C8-C9 -92° | 1.28 |
| 4 | C1-P2-C4-N5 -158°; P2-C4-N5-H21 -46°; P2-C4-O6-H23 -76°; P2-C4-C7-C8 -57°; C4-C7-C8-C9 107° | 1.49 |
| 5 | C1-P2-C4-N5 -66°; P2-C4-N5-H21 -62°; P2-C4-O6-H23 -74°; P2-C4-C7-C8 60°; C4-C7-C8-C9 -95° | 1.54 |

**C1CCO[C@@H]2NCCC[C@@H]2CC1**

| conformer | shape | energy above the lowest (kcal/mol) |
| --- | --- | --- |
| 1 | O4 on C5 axial; C11 on C10 equatorial | 0.00 |
| 2 | O4 on C5 axial; C11 on C10 equatorial | 0.04 |
| 3 | O4 on C5 equatorial; C11 on C10 axial | 2.28 |
| 4 | O4 on C5 equatorial; C11 on C10 axial | 4.68 |
| 5 | O4 on C5 equatorial; C11 on C10 axial | 7.79 |